# Geometry (calculated, isolated molecules, Å, at the energy minimum)

22
C7H11NO3
H 0.582 -1.972 -3.634
N -0.810 0.532 -1.271
H 0.592 2.437 0.952
C -1.567 1.026 -0.248
C 0.357 -1.548 -0.453
C -0.527 0.560 0.795
H 2.011 -1.645 -1.816
O -2.625 1.597 -0.202
H 1.069 -3.141 -1.705
O 0.986 1.224 2.642
H -0.922 -0.195 1.475
C 0.236 -0.039 -0.416
C 0.999 -2.052 -1.727
H -0.995 1.384 3.407
H -1.027 0.332 -2.233
H 1.210 0.427 -0.585
H 0.968 -1.871 0.392
C -0.211 1.958 2.930
H -0.050 2.957 3.311
C 0.157 1.646 1.554
H -0.634 -1.992 -0.341
O 0.199 -1.625 -2.827
SMILES: O=C1N[C@H](CCO)[C@H]1[C@H]1CO1

17
C5H8ClNO2
C -0.049 -0.732 -0.823
H 0.308 -1.761 -0.910
H 0.217 -0.353 -2.920
H 1.623 0.047 -1.919
N -0.322 1.039 0.953
C -0.280 -0.863 1.768
H -0.463 1.900 0.453
H -1.138 -0.745 -0.898
O 0.064 1.414 -1.838
H -1.027 -1.617 1.533
C 0.530 0.074 -1.965
Cl 0.825 -1.520 2.971
H 0.389 1.923 -2.581
H 1.442 -0.116 0.615
C 0.356 -0.188 0.530
O -1.587 0.973 2.947
C -0.886 0.524 2.083
SMILES: O=C1N[C@H](CCO)[C@H]1Cl

17
C5H8ClNO2
C -0.478 -0.241 -0.912
C -0.080 0.675 0.225
H -0.967 1.086 0.711
H -0.929 0.353 -1.710
H -1.729 -1.940 -1.305
H -1.485 -2.748 0.833
Cl 1.572 1.938 -1.713
O -0.887 -2.040 0.592
C 1.913 0.929 0.874
C 1.000 1.757 -0.059
H -2.393 -0.803 -0.119
H 0.834 -0.783 1.656
O 3.064 0.980 1.207
H 0.410 -0.722 -1.322
H 0.760 2.743 0.326
C -1.475 -1.288 -0.466
N 0.871 0.105 1.182
SMILES: O=C1N[C@H](CCO)[C@@H]1Cl

16
C5H6ClF2NO
O -0.091 -2.809 -0.169
H 0.325 0.879 1.216
Cl -2.400 1.915 1.390
H -2.051 0.931 -0.710
F 2.291 0.943 -1.054
H 2.359 -1.040 -1.258
H 0.019 -0.179 -1.633
H -0.925 2.279 -0.404
C -0.344 0.415 0.492
C -0.193 -1.630 0.027
C 0.395 -0.361 -0.628
C 1.893 -0.286 -0.626
F 2.371 -0.440 0.635
N -0.872 -0.875 0.940
H -1.391 -1.130 1.763
C -1.387 1.390 0.018
SMILES: O=C1N[C@H](CCl)[C@H]1C(F)F

20
C7H10ClNO
C -0.858 -1.340 -0.064
C -1.223 0.345 1.134
Cl 0.420 -3.668 0.415
H 0.670 -2.140 -1.353
C 0.561 2.315 -0.491
H 1.332 0.983 1.097
H -1.333 -1.581 2.130
C 0.464 -2.026 -0.292
C 0.315 0.883 -0.880
H 0.597 0.615 -1.890
H 2.453 1.151 -0.331
H -0.140 2.759 0.199
N -1.133 -1.004 1.329
C -0.916 0.192 -0.369
C 1.446 1.229 0.051
O -1.452 1.266 1.874
H -1.660 -1.911 -0.534
H 1.277 -1.493 0.189
H -1.786 0.449 -0.974
H 0.966 2.975 -1.242
SMILES: O=C1N[C@H](CCl)[C@@H]1C1CC1